# Calculated conformers of Nc1cnnc(Cl)c1CN[C@@]12CC[C@H]1OCSC2 (gas phase, atoms numbered as in the SMILES, hydrogens last, ±0.004 eV)

conformer: shape | energy above the lowest (eV)
1: H19-N1-C2-C3 -153°; C6-C8-C9-N10 127°; C8-C9-N10-C11 -73°; C9-N10-C11-C12 98°; N10 on C11 axial; C12 on C11 equatorial; C13 on C14 equatorial; hydrogen bond N1-H···N10 2.11 Å | 0.000
2: H19-N1-C2-C3 151°; C6-C8-C9-N10 -126°; C8-C9-N10-C11 -176°; C9-N10-C11-C12 86°; N10 on C11 axial; C12 on C11 equatorial; C13 on C14 equatorial; hydrogen bond N1-H···N10 2.10 Å | 0.028